# Geometry (computed, gas phase, Å, at the energy minimum)

## CS(=O)(=O)c1cnc(C(N)=O)cn1, C6H7N3O3S

20
CS(=O)(=O)c1cnc(C(N)=O)cn1 C6H7N3O3S
C -0.131 0.642 3.428
S 0.653 -0.673 2.558
O 2.075 -0.530 2.658
O 0.020 -1.900 2.927
C 0.232 -0.334 0.857
C 1.205 -0.458 -0.127
N 0.893 -0.277 -1.411
C -0.374 0.039 -1.679
C -0.771 0.255 -3.114
N 0.232 0.083 -3.995
O -1.913 0.559 -3.404
C -1.336 0.180 -0.678
N -1.033 -0.014 0.603
H 0.052 0.437 4.480
H 0.321 1.585 3.135
H -1.193 0.617 3.206
H 2.227 -0.700 0.126
H 0.046 0.207 -4.972
H 1.146 -0.167 -3.664
H -2.350 0.449 -0.934

Rotational constants (GHz): 2.142, 0.358, 0.328

## Cl[C@H]1C[C@H](c2ccccc2)CO1, C10H11ClO

23
Cl[C@H]1C[C@H](c2ccccc2)CO1 C10H11ClO
Cl -2.285 -1.416 3.210
C -0.736 -0.488 2.922
C -0.050 -1.025 1.685
C -0.806 -0.303 0.558
C 0.033 -0.031 -0.662
C 1.151 0.804 -0.591
C 1.929 1.046 -1.715
C 1.603 0.454 -2.932
C 0.493 -0.377 -3.014
C -0.286 -0.615 -1.885
C -1.331 0.964 1.267
O -0.995 0.837 2.659
H -0.188 -0.566 3.853
H -0.086 -2.106 1.602
H 0.992 -0.702 1.711
H -1.656 -0.916 0.265
H 1.413 1.273 0.349
H 2.790 1.696 -1.643
H 2.208 0.642 -3.807
H 0.230 -0.839 -3.955
H -1.151 -1.262 -1.954
H -0.860 1.875 0.908
H -2.412 1.054 1.170

Rotational constants (GHz): 2.389, 0.400, 0.373

## C=C[C@H](S)C[C@H](C=C)C(=C)C, C10H16S

27
C=C[C@H](S)C[C@H](C=C)C(=C)C C10H16S
C -3.152 -0.687 1.691
C -1.897 -1.126 1.755
C -0.959 -1.150 0.592
S -0.464 -2.866 0.197
C 0.243 -0.234 0.821
C 1.149 -0.090 -0.399
C 2.344 0.792 -0.149
C 2.615 1.472 0.965
C 0.387 0.413 -1.610
C 0.339 -0.305 -2.734
C -0.301 1.740 -1.484
H -3.575 -0.334 0.759
H -3.789 -0.676 2.563
H -1.495 -1.479 2.700
H -1.493 -0.833 -0.306
H 0.130 -3.110 1.373
H 0.827 -0.616 1.663
H -0.139 0.745 1.122
H 1.527 -1.084 -0.655
H 3.032 0.864 -0.985
H 3.508 2.075 1.037
H 1.967 1.447 1.830
H 0.827 -1.268 -2.806
H -0.191 0.055 -3.607
H 0.398 2.510 -1.154
H -0.734 2.044 -2.435
H -1.103 1.701 -0.744

Rotational constants (GHz): 1.125, 0.598, 0.577

## C=C[C@H](S)C[C@@H](C=C)C(=C)C, C10H16S

27
C=C[C@H](S)C[C@@H](C=C)C(=C)C C10H16S
C 2.077 2.169 -0.026
C 2.256 0.851 -0.105
C 1.698 -0.118 0.883
S 3.044 -1.055 1.692
C 0.784 -1.155 0.229
C -0.443 -0.535 -0.442
C -1.232 -1.599 -1.156
C -1.497 -1.594 -2.461
C -1.373 0.212 0.497
C -1.512 -0.093 1.789
C -2.171 1.301 -0.153
H 2.497 2.839 -0.762
H 1.505 2.607 0.782
H 2.835 0.423 -0.916
H 1.148 0.420 1.653
H 3.727 0.011 2.122
H 1.353 -1.699 -0.529
H 0.476 -1.891 0.975
H -0.094 0.179 -1.194
H -1.606 -2.405 -0.532
H -2.074 -2.381 -2.923
H -1.140 -0.797 -3.101
H -2.221 0.438 2.409
H -0.932 -0.872 2.264
H -1.508 2.098 -0.497
H -2.695 0.919 -1.031
H -2.901 1.727 0.532

Rotational constants (GHz): 1.216, 0.564, 0.524

## N[C@H]1[C@H](Cl)[C@@]2(C(=O)CO)C[C@H]([N+](=O)[O-])C[C@]12CC[N+](=O)[O-], C11H16ClN3O6

37
N[C@H]1[C@H](Cl)[C@@]2(C(=O)CO)C[C@H]([N+](=O)[O-])C[C@]12CC[N+](=O)[O-] C11H16ClN3O6
N -1.642 -1.910 1.781
C -1.092 -1.487 0.508
C -1.939 -0.440 -0.263
Cl -3.181 -1.110 -1.359
C -0.594 0.124 -0.817
C -0.285 -0.729 -2.069
O 0.301 -1.786 -2.060
C -0.800 -0.185 -3.398
O -1.700 0.897 -3.311
C 0.094 1.477 -0.996
C 1.534 1.119 -0.501
N 2.534 1.083 -1.620
O 3.693 1.308 -1.319
O 2.144 0.782 -2.739
C 1.517 -0.303 0.175
C 0.026 -0.391 0.495
C -0.224 0.536 1.710
C 0.326 -0.087 2.989
N 1.394 0.754 3.639
O 2.109 1.444 2.926
O 1.502 0.653 4.849
H -1.199 -2.768 2.087
H -2.623 -2.132 1.663
H -0.838 -2.302 -0.166
H -2.465 0.244 0.392
H 0.074 0.163 -3.946
H -1.220 -1.035 -3.937
H -2.550 0.550 -3.029
H -0.331 2.247 -0.357
H 0.101 1.846 -2.015
H 1.934 1.859 0.185
H 1.830 -1.064 -0.533
H 2.181 -0.307 1.035
H 0.270 1.493 1.569
H -1.280 0.734 1.867
H -0.425 -0.237 3.754
H 0.823 -1.039 2.808

Rotational constants (GHz): 0.381, 0.248, 0.170

## N[C@H]1[C@H](Cl)[C@@]2(C(=O)CO)C[C@@H]([N+](=O)[O-])C[C@@]12CC[N+](=O)[O-], C11H16ClN3O6

37
N[C@H]1[C@H](Cl)[C@@]2(C(=O)CO)C[C@@H]([N+](=O)[O-])C[C@@]12CC[N+](=O)[O-] C11H16ClN3O6
N -0.069 -0.428 -3.376
C -0.282 0.235 -2.126
C -1.553 -0.111 -1.362
Cl -3.025 0.802 -1.717
C -0.814 0.133 -0.004
C -1.101 1.525 0.503
O -0.590 2.505 -0.003
C -2.110 1.704 1.612
O -2.412 3.052 1.810
C -0.979 -1.019 0.997
C 0.261 -1.895 0.786
N -0.076 -3.357 0.860
O -0.933 -3.773 0.093
O 0.535 -4.035 1.669
C 0.813 -1.558 -0.600
C 0.524 -0.065 -0.814
C 1.756 0.819 -0.668
C 2.560 0.725 0.622
N 1.834 1.415 1.727
O 1.010 0.753 2.351
O 2.069 2.593 1.912
H 0.708 -0.046 -3.893
H 0.054 -1.426 -3.284
H -0.252 1.313 -2.283
H -1.809 -1.165 -1.458
H -1.693 1.263 2.524
H -3.011 1.141 1.348
H -1.807 3.547 1.243
H -1.019 -0.683 2.029
H -1.882 -1.589 0.781
H 0.990 -1.739 1.573
H 1.871 -1.801 -0.692
H 0.275 -2.168 -1.327
H 1.491 1.861 -0.836
H 2.439 0.525 -1.471
H 3.506 1.247 0.523
H 2.720 -0.298 0.953

Rotational constants (GHz): 0.319, 0.276, 0.217